Conformers, calculated (isolated molecules, atoms numbered as in the SMILES, hydrogens last, ±0.1 kcal/mol)

**O=C(O)N[C@@H](NS(=O)(=O)c1ccccc1)c1occc1/C=N/O**

conformer  shape                                                                                                                     energy above the lowest (kcal/mol)
1          O1-C2-O3-H24 0°; O1-C2-N4-C5 9°; C2-N4-C5-N6 156°; N4-C5-N6-S7 -135°; C5-N6-S7-O8 -171°                                   0.00
2          O1-C2-O3-H24 0°; O1-C2-N4-C5 -6°; C2-N4-C5-N6 121°; N4-C5-N6-S7 -172°; C5-N6-S7-O8 157°; hydrogen bond N4-H···N22 2.14 Å  0.85
3          O1-C2-O3-H24 0°; O1-C2-N4-C5 0°; C2-N4-C5-N6 120°; N4-C5-N6-S7 -90°; C5-N6-S7-O8 -32°                                     1.56
4          O1-C2-O3-H24 -2°; O1-C2-N4-C5 -174°; C2-N4-C5-N6 76°; N4-C5-N6-S7 -173°; C5-N6-S7-O8 156°                                 1.69
5          O1-C2-O3-H24 0°; O1-C2-N4-C5 11°; C2-N4-C5-N6 176°; N4-C5-N6-S7 -146°; C5-N6-S7-O8 -174°                                  2.32

**O=C(O)N[C@@H](NS(=O)(=O)c1ccccc1)c1occc1/C=N\O**

conformer  shape                                                                                                                      energy above the lowest (kcal/mol)
1          O1-C2-O3-H24 -1°; O1-C2-N4-C5 11°; C2-N4-C5-N6 68°; N4-C5-N6-S7 64°; C5-N6-S7-O8 -12°                                      0.00
2          O1-C2-O3-H24 -1°; O1-C2-N4-C5 9°; C2-N4-C5-N6 156°; N4-C5-N6-S7 -140°; C5-N6-S7-O8 -172°                                   0.42
3          O1-C2-O3-H24 -1°; O1-C2-N4-C5 12°; C2-N4-C5-N6 72°; N4-C5-N6-S7 59°; C5-N6-S7-O8 -30°; hydrogen bond N4-H···O23 1.99 Å     1.73
4          O1-C2-O3-H24 0°; O1-C2-N4-C5 -1°; C2-N4-C5-N6 64°; N4-C5-N6-S7 -174°; C5-N6-S7-O8 15°; hydrogen bond N6-H···O1 2.25 Å      1.74
5          O1-C2-O3-H24 -2°; O1-C2-N4-C5 16°; C2-N4-C5-N6 107°; N4-C5-N6-S7 -84°; C5-N6-S7-O8 -175°; hydrogen bond N4-H···O23 2.11 Å  2.07

**O=C(O)N[C@@H]1CCC[C@@H](F)[C@@H](/C=C/[N+](=O)[O-])CC1**

conformer  shape                                                                                           energy above the lowest (kcal/mol)
1          O1-C2-O3-H19 0°; O1-C2-N4-C5 0°; C2-N4-C5-C6 66°; C9-C11-C12-C13 -108°; C12-C13-N14-O15 -1°     0.00
2          O1-C2-O3-H19 0°; O1-C2-N4-C5 5°; C2-N4-C5-C6 -156°; C9-C11-C12-C13 -20°; C12-C13-N14-O15 2°     0.57
3          O1-C2-O3-H19 0°; O1-C2-N4-C5 -4°; C2-N4-C5-C6 -71°; C9-C11-C12-C13 -120°; C12-C13-N14-O15 1°    1.09
4          O1-C2-O3-H19 0°; O1-C2-N4-C5 2°; C2-N4-C5-C6 66°; C9-C11-C12-C13 -19°; C12-C13-N14-O15 2°       1.23
5          O1-C2-O3-H19 0°; O1-C2-N4-C5 8°; C2-N4-C5-C6 -157°; C9-C11-C12-C13 -121°; C12-C13-N14-O15 179°  1.31

**O=C(O)N[C@@H]1Cc2nnccc2N1**

conformer  shape                                                   energy above the lowest (kcal/mol)
1          O1-C2-O3-H14 0°; O1-C2-N4-C5 3°; C2-N4-C5-C6 173°       0.00
2          O1-C2-O3-H14 -1°; O1-C2-N4-C5 9°; C2-N4-C5-C6 -177°     0.82
3          O1-C2-O3-H14 -3°; O1-C2-N4-C5 -174°; C2-N4-C5-C6 -178°  2.39
4          O1-C2-O3-H14 -2°; O1-C2-N4-C5 -170°; C2-N4-C5-C6 -174°  2.98